Bonds broken and formed, calculated (gas phase, 298.15 K, bond dissociation enthalpies in kJ/mol, machine-learned potential, ±1.8 kJ/mol):

CC1CCSC1Cl + [H][H] -> Cl + CC1CCSC1
Broken: Cl-C in CC1CCSC1Cl 318.6, H-H in [H][H] 435.4
Formed: Cl-H in Cl 431.1, C-H in CC1CCSC1 381.9
ΔH = 754.0 - 813.0 = -59.0 kJ/mol